Reaction thermochemistry, computed (isolated molecules, 298.15 K, ±0.8 kcal/mol)

{"reaction": "CC(=O)Nc1cnccc1C#N + ClCl = CC(=O)Nc1cnc(Cl)cc1C#N + Cl", "type": "chlorination of the aromatic ring", "heat_of_reaction_kcal_per_mol": -29.3}
{"reaction": "CC(=O)Nc1cnccc1C(=O)O = CC(=O)Nc1cccnc1 + O=C=O", "type": "loss of carbon dioxide", "heat_of_reaction_kcal_per_mol": -3.6}
{"reaction": "CC(=O)Nc1cnccc1C(C)(C)C + O = CC(=O)O + CC(C)(C)c1ccncc1N", "type": "hydrolysis of the C(=O)-N bond", "heat_of_reaction_kcal_per_mol": -0.5}
{"reaction": "CC(=O)Nc1cnccc1C(C)=O + CO = COC(C)(O)c1ccncc1NC(C)=O", "type": "addition of methanol to the carbonyl group", "heat_of_reaction_kcal_per_mol": -6.7}